# Tautomers (computed, gas phase, 298.15 K, from a machine-learned potential, ±1.9 kJ/mol)

{"tautomer_a": "CS(=O)(=O)C=CCC(=N)O", "tautomer_b": "CS(=O)(=O)C=CCC(N)=O", "delta_h_a_to_b_kj_per_mol": -54.3, "delta_g_a_to_b_kj_per_mol": -56.2}
{"tautomer_a": "CS(=O)(=O)C=CC=C(N)O", "tautomer_b": "CS(=O)(=O)C=CCC(N)=O", "delta_h_a_to_b_kj_per_mol": -65.0, "delta_g_a_to_b_kj_per_mol": -61.6}
{"tautomer_a": "NC=C(O)OC[N+](=O)[O-]", "tautomer_b": "NCC(=O)OC[N+](=O)[O-]", "delta_h_a_to_b_kj_per_mol": -98.3, "delta_g_a_to_b_kj_per_mol": -101.0}
{"tautomer_a": "N=CC(O)OC[N+](=O)[O-]", "tautomer_b": "NCC(=O)OC[N+](=O)[O-]", "delta_h_a_to_b_kj_per_mol": -78.9, "delta_g_a_to_b_kj_per_mol": -81.8}
{"tautomer_a": "NCC(=O)OC=[N+]([O-])O", "tautomer_b": "NCC(=O)OC[N+](=O)[O-]", "delta_h_a_to_b_kj_per_mol": -70.4, "delta_g_a_to_b_kj_per_mol": -67.8}
{"tautomer_a": "NC=C(O)OC=[N+]([O-])O", "tautomer_b": "NCC(=O)OC[N+](=O)[O-]", "delta_h_a_to_b_kj_per_mol": -155.7, "delta_g_a_to_b_kj_per_mol": -157.9}
{"tautomer_a": "C#CNC(=N)O", "tautomer_b": "C#CNC(N)=O", "delta_h_a_to_b_kj_per_mol": -64.6, "delta_g_a_to_b_kj_per_mol": -65.6}
{"tautomer_a": "C#CN=C(N)O", "tautomer_b": "C#CNC(N)=O", "delta_h_a_to_b_kj_per_mol": -35.0, "delta_g_a_to_b_kj_per_mol": -37.3}
{"tautomer_a": "CN(C)CC#CC=C(O)O", "tautomer_b": "CN(C)CC#CCC(=O)O", "delta_h_a_to_b_kj_per_mol": -67.7, "delta_g_a_to_b_kj_per_mol": -67.9}
{"tautomer_a": "CS(=O)(=O)C1=NC=CCC1=O", "tautomer_b": "CS(=O)(=O)c1ncccc1O", "delta_h_a_to_b_kj_per_mol": -128.1, "delta_g_a_to_b_kj_per_mol": -122.5}
{"tautomer_a": "NC(CO)=C(O)OCC(F)(F)F", "tautomer_b": "NC(CO)C(=O)OCC(F)(F)F", "delta_h_a_to_b_kj_per_mol": -102.5, "delta_g_a_to_b_kj_per_mol": -104.5}
{"tautomer_a": "N=C(CO)C(O)OCC(F)(F)F", "tautomer_b": "NC(CO)C(=O)OCC(F)(F)F", "delta_h_a_to_b_kj_per_mol": -75.7, "delta_g_a_to_b_kj_per_mol": -75.7}
{"tautomer_a": "NC(=CO)C(O)OCC(F)(F)F", "tautomer_b": "NC(CO)C(=O)OCC(F)(F)F", "delta_h_a_to_b_kj_per_mol": -84.8, "delta_g_a_to_b_kj_per_mol": -85.1}
{"tautomer_a": "NC(C=O)C(O)OCC(F)(F)F", "tautomer_b": "NC(CO)C(=O)OCC(F)(F)F", "delta_h_a_to_b_kj_per_mol": -52.9, "delta_g_a_to_b_kj_per_mol": -54.5}